Reaction enthalpies from bond strengths, calculated (isolated molecules, 298.15 K, bond dissociation enthalpies in kcal/mol, ±0.5 kcal/mol)

CC(C)(C)C=CC1CC1 + chloromethane, CCl → CC(=CC(C)(C)C)C1CC1 + hydrogen chloride, Cl
Broken: C-H in CC(C)(C)C=CC1CC1 106.2, C-Cl in chloromethane, CCl 83.6
Formed: C-C in CC(=CC(C)(C)C)C1CC1 93.2, H-Cl in hydrogen chloride, Cl 103.0
ΔH = 189.8 - 196.2 = -6.4 kcal/mol